Calculated positions (Å), molecules relaxed and distorted. Atoms in the order of the SMILES, hydrogens last

## C/N=C(\CP(C)C)C1CCC1

Relaxed:
atom x y z
C1 -1.688 0.539 2.441
N2 -1.663 -0.241 1.213
C3 -0.746 -0.001 0.359
C4 0.345 1.031 0.512
P5 1.749 0.444 1.580
C6 2.497 -0.815 0.473
C7 2.910 1.830 1.254
C8 -0.750 -0.748 -0.940
C9 -1.272 0.014 -2.192
C10 -1.893 -1.317 -2.667
C11 -1.814 -1.824 -1.209
H12 -2.430 0.114 3.111
H13 -1.978 1.572 2.232
H14 -0.722 0.552 2.950
H15 0.736 1.308 -0.471
H16 -0.046 1.932 0.988
H17 1.874 -1.707 0.448
H18 3.468 -1.099 0.882
H19 2.637 -0.442 -0.542
H20 3.049 2.001 0.185
H21 2.531 2.742 1.714
H22 3.874 1.603 1.705
H23 0.252 -1.129 -1.152
H24 -2.044 0.726 -1.903
H25 -0.544 0.506 -2.834
H26 -2.872 -1.275 -3.139
H27 -1.207 -1.860 -3.316
H28 -2.717 -1.595 -0.648
H29 -1.535 -2.861 -1.038

1.450 eV higher:
atom x y z
C1 -1.639 0.497 2.447
N2 -1.696 -0.217 1.191
C3 -0.730 0.025 0.317
C4 0.291 1.069 0.397
P5 1.751 0.496 1.554
C6 2.566 -0.895 0.477
C7 2.861 1.842 1.252
C8 -0.746 -0.738 -0.951
C9 -1.275 0.019 -2.089
C10 -1.838 -1.310 -2.703
C11 -1.773 -1.827 -1.186
H12 -2.392 0.144 3.147
H13 -1.995 1.622 2.222
H14 -0.757 0.559 2.970
H15 0.721 1.309 -0.499
H16 -0.094 1.906 0.919
H17 1.857 -1.720 0.489
H18 3.497 -1.054 0.928
H19 2.615 -0.451 -0.539
H20 3.047 1.926 0.135
H21 2.574 2.784 1.732
H22 3.833 1.658 1.697
H23 0.284 -1.122 -1.112
H24 -2.055 0.761 -1.872
H25 -0.466 0.469 -2.796
H26 -2.870 -1.223 -3.145
H27 -1.149 -1.898 -3.314
H28 -2.655 -1.512 -0.619
H29 -1.552 -2.816 -1.037

## CC(=O)O[C@H](CS(C)(=O)=O)c1ccco1

Relaxed:
atom x y z
C1 0.051 -1.952 -2.777
C2 0.049 -0.667 -2.017
O3 0.393 0.405 -2.440
O4 -0.384 -0.867 -0.745
C5 -0.241 0.230 0.150
C6 0.920 -0.029 1.106
S7 2.543 -0.132 0.376
C8 2.780 1.429 -0.411
O9 2.524 -1.146 -0.641
O10 3.468 -0.235 1.465
C11 -1.519 0.345 0.907
C12 -2.663 -0.378 0.918
C13 -3.521 0.259 1.877
C14 -2.824 1.309 2.368
O15 -1.593 1.381 1.786
H16 0.122 -1.746 -3.838
H17 0.925 -2.515 -2.451
H18 -0.838 -2.536 -2.551
H19 -0.071 1.142 -0.424
H20 0.795 -0.992 1.601
H21 0.963 0.752 1.863
H22 2.075 1.530 -1.232
H23 2.677 2.220 0.325
H24 3.800 1.401 -0.790
H25 -2.867 -1.248 0.321
H26 -4.517 -0.032 2.158
H27 -3.042 2.069 3.095

10.250 eV higher:
atom x y z
C1 -0.094 -2.005 -2.754
C2 -0.001 -0.794 -2.119
O3 0.321 0.470 -2.508
O4 -0.416 -0.812 -0.645
C5 -0.198 0.275 0.216
C6 0.989 -0.103 1.231
S7 2.568 -0.230 0.395
C8 2.703 1.455 -0.390
O9 2.642 -1.217 -0.602
O10 3.571 -0.193 1.452
C11 -1.593 0.252 0.748
C12 -2.668 -0.354 1.136
C13 -3.371 0.277 1.925
C14 -2.747 1.351 2.259
O15 -1.635 1.343 2.041
H16 0.009 -1.956 -3.830
H17 0.785 -2.550 -2.609
H18 -0.833 -2.527 -2.530
H19 0.040 1.203 -0.465
H20 0.828 -0.915 1.575
H21 0.909 0.893 1.826
H22 2.103 1.501 -1.411
H23 2.762 2.293 0.338
H24 3.893 1.332 -0.692
H25 -3.015 -1.233 0.305
H26 -4.354 -0.162 2.138
H27 -2.866 2.005 3.191